**Bonds broken and formed, computed (gas phase, 298.15 K, bond dissociation enthalpies in kcal/mol, ±0.5 kcal/mol)**

NCc1ccc(CO)[nH]1 + ClCl -> NCc1cc(Cl)c(CO)[nH]1 + Cl
Broken: C-H in NCc1ccc(CO)[nH]1 119.1, Cl-Cl in ClCl 57.8
Formed: C-Cl in NCc1cc(Cl)c(CO)[nH]1 102.0, H-Cl in Cl 103.0
ΔH = 176.9 - 205.0 = -28.1 kcal/mol

NCc1ccc(N)[nH]1 + ClCl -> NCc1[nH]c(N)cc1Cl + Cl
Broken: C-H in NCc1ccc(N)[nH]1 118.8, Cl-Cl in ClCl 57.8
Formed: C-Cl in NCc1[nH]c(N)cc1Cl 102.1, H-Cl in Cl 103.0
ΔH = 176.6 - 205.1 = -28.5 kcal/mol

Nc1ccc(-c2ccc(Cl)[nH]2)cc1 + C -> Cc1ccc(N)cc1 + Clc1ccc[nH]1
Broken: C-C in Nc1ccc(-c2ccc(Cl)[nH]2)cc1 127.7, C-H in C 104.7
Formed: C-C in Cc1ccc(N)cc1 103.5, C-H in Clc1ccc[nH]1 120.1
ΔH = 232.4 - 223.6 = 8.8 kcal/mol